Reaction enthalpies from bond strengths (calculated, gas phase, 298.15 K, bond dissociation enthalpies in kcal/mol, machine-learned potential, ±0.5 kcal/mol):

O=C1CC(O)CN1O + ClCl -> Cl + O=C1CC(O)(Cl)CN1O: ΔH -31.4 kcal/mol
  broken: H-C in O=C1CC(O)CN1O 96.1, Cl-Cl in ClCl 57.8
  formed: H-Cl in Cl 103.0, C-Cl in O=C1CC(O)(Cl)CN1O 82.3

C#CCN(C)C(C)=O + CCl -> C#CC + CC(=O)N(C)CCl: ΔH -6.0 kcal/mol
  broken: C-C in C#CCN(C)C(C)=O 114.6, C-Cl in CCl 83.6
  formed: C-C in C#CC 126.2, C-Cl in CC(=O)N(C)CCl 78.0

CCc1ccc(S)s1 + F -> CF + Cc1ccc(S)s1: ΔH 13.9 kcal/mol
  broken: C-C in CCc1ccc(S)s1 74.5, F-H in F 136.3
  formed: C-F in CF 110.3, C-H in Cc1ccc(S)s1 86.6

COC(=O)COCC#N + Cl -> COC(=O)CCl + N#CCO: ΔH 1.8 kcal/mol
  broken: C-O in COC(=O)COCC#N 82.3, Cl-H in Cl 103.0
  formed: C-Cl in COC(=O)CCl 76.2, O-H in N#CCO 107.3

NN=CC=O + O -> NN=CO + C=O: ΔH 12.4 kcal/mol
  broken: C-C in NN=CC=O 89.8, O-H in O 118.6
  formed: C-O in NN=CO 107.9, C-H in C=O 88.1